Enthalpies of homolysis of C=Cc1nscc1C (computed, gas phase, 298.15 K, from a machine-learned potential, ±1.9 kJ/mol)

{"bond": "C-H", "radicals_formed": "C=Cc1ns[c]c1C + [H] (hydrogen atom)", "enthalpy_of_homolysis_kj_per_mol": 488.8}
{"bond": "C-C", "radicals_formed": "[CH]=C (vinyl radical) + Cc1[c]nsc1", "enthalpy_of_homolysis_kj_per_mol": 481.3}
{"bond": "C-H", "radicals_formed": "[CH]=Cc1nscc1C + [H] (hydrogen atom)", "enthalpy_of_homolysis_kj_per_mol": 462.1}
{"bond": "C-C", "radicals_formed": "C=Cc1[c]csn1 + [CH3] (methyl radical)", "enthalpy_of_homolysis_kj_per_mol": 443.5}
{"bond": "C-H", "radicals_formed": "C=[C]c1nscc1C + [H] (hydrogen atom)", "enthalpy_of_homolysis_kj_per_mol": 439.8}
{"bond": "C-H", "radicals_formed": "[CH2]c1csnc1C=C + [H] (hydrogen atom)", "enthalpy_of_homolysis_kj_per_mol": 381.1}